Enthalpies of isomers, calculated (gas phase, 298.15 K, machine-learned potential, ±0.01 eV)

C11H15N3O2:

isomer,enthalpy above the lowest of these (eV)
CN(C)/C=N/OC(=O)Cc1ccc(N)cc1,0.000
CN(C)/C=N\OC(=O)Cc1ccc(N)cc1,0.129

C6H13FN2O:

isomer,enthalpy above the lowest of these (eV)
N[C@]1(F)CCC[C@H](NO)C1,0.000
N[C@]1(F)CCC[C@@H](NO)C1,0.014